Bond strengths (calculated, gas phase, 298.15 K, from a machine-learned potential, ±2 kJ/mol)

**CC(=O)Oc1cccc(CC[N+](=O)[O-])c1**

bond,radicals formed,bond dissociation enthalpy (kJ/mol)
C-N,[CH2]Cc1cccc(OC(C)=O)c1 + O=[N+][O-],260.9
C-O,C[C]=O + [O]c1cccc(CC[N+](=O)[O-])c1,320.9
C-C,[CH2]c1cccc(OC(C)=O)c1 + [CH2][N+](=O)[O-],330.1
C-H,CC(=O)Oc1cccc([CH]C[N+](=O)[O-])c1 + [H],372.9
C-C,[CH3] + O=[C]Oc1cccc(CC[N+](=O)[O-])c1,390.9
C-H,CC(=O)Oc1cccc(C[CH][N+](=O)[O-])c1 + [H],406.6
C-H,[CH2]C(=O)Oc1cccc(CC[N+](=O)[O-])c1 + [H],412.4
C-O,CC([O])=O + O=[N+]([O-])CCc1c[c]ccc1,419.0
C-C,CC(=O)Oc1c[c]ccc1 + [CH2]C[N+](=O)[O-],437.5
C-H,CC(=O)Oc1[c]c(CC[N+](=O)[O-])ccc1 + [H],472.5
C-H,CC(=O)Oc1c[c]cc(CC[N+](=O)[O-])c1 + [H],473.4
C-H,CC(=O)Oc1cc[c]c(CC[N+](=O)[O-])c1 + [H],473.8
C-H,CC(=O)Oc1[c]ccc(CC[N+](=O)[O-])c1 + [H],481.2

**CC(=O)c1cccc(CCBr)c1**

bond,radicals formed,bond dissociation enthalpy (kJ/mol)
C-Br,[CH2]Cc1cccc(C(C)=O)c1 + [Br],298.9
C-C,[CH2]c1cccc(C(C)=O)c1 + [CH2]Br,326.4
C-C,[CH3] + O=[C]c1cccc(CCBr)c1,356.4
C-H,CC(=O)c1cccc([CH]CBr)c1 + [H],364.7
C-H,[CH2]C(=O)c1cccc(CCBr)c1 + [H],404.4
C-C,C[C]=O + BrCCc1c[c]ccc1,409.0
C-H,CC(=O)c1cccc(C[CH]Br)c1 + [H],414.6
C-C,CC(=O)c1c[c]ccc1 + [CH2]CBr,422.0
C-H,CC(=O)c1[c]c(CCBr)ccc1 + [H],468.6
C-H,CC(=O)c1[c]ccc(CCBr)c1 + [H],469.2
C-H,CC(=O)c1cc[c]c(CCBr)c1 + [H],471.5
C-H,CC(=O)c1c[c]cc(CCBr)c1 + [H],472.5

**CC(=O)c1cccc(CCC(F)(F)F)c1**

bond,radicals formed,bond dissociation enthalpy (kJ/mol)
C-C,[CH2]c1cccc(C(C)=O)c1 + [CH2]C(F)(F)F,338.9
C-C,[CH3] + O=[C]c1cccc(CCC(F)(F)F)c1,356.5
C-H,CC(=O)c1cccc([CH]CC(F)(F)F)c1 + [H],372.9
C-H,[CH2]C(=O)c1cccc(CCC(F)(F)F)c1 + [H],404.4
C-C,C[C]=O + FC(F)(F)CCc1c[c]ccc1,409.1
C-C,[CH2]Cc1cccc(C(C)=O)c1 + F[C](F)F,425.2
C-H,CC(=O)c1cccc(C[CH]C(F)(F)F)c1 + [H],430.1
C-C,CC(=O)c1c[c]ccc1 + [CH2]CC(F)(F)F,433.1
C-H,CC(=O)c1[c]c(CCC(F)(F)F)ccc1 + [H],468.4
C-H,CC(=O)c1[c]ccc(CCC(F)(F)F)c1 + [H],469.6
C-H,CC(=O)c1cc[c]c(CCC(F)(F)F)c1 + [H],472.2
C-H,CC(=O)c1c[c]cc(CCC(F)(F)F)c1 + [H],472.6
C-F,CC(=O)c1cccc(CC[C](F)F)c1 + [F],533.8

**CC(=O)c1cccc(CCC(N)=O)c1**

bond,radicals formed,bond dissociation enthalpy (kJ/mol)
C-C,[CH2]c1cccc(C(C)=O)c1 + [CH2]C(N)=O,317.7
C-C,[CH3] + NC(=O)CCc1cccc([C]=O)c1,356.0
C-C,[CH2]Cc1cccc(C(C)=O)c1 + N[C]=O,372.3
C-H,CC(=O)c1cccc([CH]CC(N)=O)c1 + [H],373.2
C-H,CC(=O)c1cccc(C[CH]C(N)=O)c1 + [H],396.1
C-H,[CH2]C(=O)c1cccc(CCC(N)=O)c1 + [H],403.5
C-C,C[C]=O + NC(=O)CCc1c[c]ccc1,411.8
C-N,CC(=O)c1cccc(CC[C]=O)c1 + [NH2],417.3
C-C,CC(=O)c1c[c]ccc1 + [CH2]CC(N)=O,437.2
C-H,CC(=O)c1[c]c(CCC(N)=O)ccc1 + [H],468.8
C-H,CC(=O)c1[c]ccc(CCC(N)=O)c1 + [H],469.4
C-H,CC(=O)c1cc[c]c(CCC(N)=O)c1 + [H],470.1
C-H,CC(=O)c1c[c]cc(CCC(N)=O)c1 + [H],470.6
N-H,CC(=O)c1cccc(CCC([NH])=O)c1 + [H],471.3

**CC(=O)c1cccc(CCC2CC2)c1**

bond,radicals formed,bond dissociation enthalpy (kJ/mol)
C-C,[CH2]c1cccc(C(C)=O)c1 + [CH2]C1CC1,314.7
C-C,[CH3] + O=[C]c1cccc(CCC2CC2)c1,355.0
C-H,CC(=O)c1cccc([CH]CC2CC2)c1 + [H],369.9
C-H,[CH2]C(=O)c1cccc(CCC2CC2)c1 + [H],404.4
C-H,CC(=O)c1cccc(C[CH]C2CC2)c1 + [H],407.1
C-C,C[C]=O + [c]1cccc(CCC2CC2)c1,409.4
C-C,[CH2]Cc1cccc(C(C)=O)c1 + [CH]1CC1,414.7
C-C,CC(=O)c1c[c]ccc1 + [CH2]CC1CC1,432.8
C-H,CC(=O)c1cccc(CC[C]2CC2)c1 + [H],445.3
C-H,CC(=O)c1cccc(CCC2[CH]C2)c1 + [H],455.3
C-H,CC(=O)c1[c]c(CCC2CC2)ccc1 + [H],467.2
C-H,CC(=O)c1[c]ccc(CCC2CC2)c1 + [H],468.7
C-H,CC(=O)c1c[c]cc(CCC2CC2)c1 + [H],470.8
C-H,CC(=O)c1cc[c]c(CCC2CC2)c1 + [H],471.0

**CC(=O)c1cccc(CCC=O)c1**

bond,radicals formed,bond dissociation enthalpy (kJ/mol)
C-C,[CH2]c1cccc(C(C)=O)c1 + [CH2]C=O,298.9
C-C,[CH2]Cc1cccc(C(C)=O)c1 + [CH]=O,353.2
C-C,[CH3] + O=[C]c1cccc(CCC=O)c1,355.8
C-H,CC(=O)c1cccc([CH]CC=O)c1 + [H],370.1
C-H,CC(=O)c1cccc(CC[C]=O)c1 + [H],374.9
C-H,CC(=O)c1cccc(C[CH]C=O)c1 + [H],379.4
C-H,[CH2]C(=O)c1cccc(CCC=O)c1 + [H],403.8
C-C,C[C]=O + O=CCCc1c[c]ccc1,411.1
C-C,CC(=O)c1c[c]ccc1 + [CH2]CC=O,431.8
C-H,CC(=O)c1[c]c(CCC=O)ccc1 + [H],468.2
C-H,CC(=O)c1[c]ccc(CCC=O)c1 + [H],469.0
C-H,CC(=O)c1cc[c]c(CCC=O)c1 + [H],470.2
C-H,CC(=O)c1c[c]cc(CCC=O)c1 + [H],470.9

**CC(=O)c1cccc(CCCN)c1**

bond,radicals formed,bond dissociation enthalpy (kJ/mol)
C-C,[CH2]c1cccc(C(C)=O)c1 + [CH2]CN,329.4
C-C,[CH2]Cc1cccc(C(C)=O)c1 + [CH2]N,348.8
C-C,[CH3] + NCCCc1cccc([C]=O)c1,355.0
C-N,[CH2]CCc1cccc(C(C)=O)c1 + [NH2],361.7
C-H,CC(=O)c1cccc([CH]CCN)c1 + [H],372.1
C-H,CC(=O)c1cccc(CC[CH]N)c1 + [H],386.6
C-H,[CH2]C(=O)c1cccc(CCCN)c1 + [H],403.9
C-C,C[C]=O + NCCCc1c[c]ccc1,410.2
C-H,CC(=O)c1cccc(C[CH]CN)c1 + [H],416.0
N-H,CC(=O)c1cccc(CCC[NH])c1 + [H],416.7
C-C,CC(=O)c1c[c]ccc1 + [CH2]CCN,435.0
C-H,CC(=O)c1[c]ccc(CCCN)c1 + [H],469.0
C-H,CC(=O)c1[c]c(CCCN)ccc1 + [H],470.1
C-H,CC(=O)c1c[c]cc(CCCN)c1 + [H],470.4
C-H,CC(=O)c1cc[c]c(CCCN)c1 + [H],470.5

**CC(=O)c1cccc(CCCO)c1**

bond,radicals formed,bond dissociation enthalpy (kJ/mol)
C-C,[CH2]c1cccc(C(C)=O)c1 + [CH2]CO,328.8
C-C,[CH3] + O=[C]c1cccc(CCCO)c1,354.8
C-C,[CH2]Cc1cccc(C(C)=O)c1 + [CH2]O,366.4
C-H,CC(=O)c1cccc([CH]CCO)c1 + [H],372.5
C-O,[CH2]CCc1cccc(C(C)=O)c1 + [OH],397.1
C-H,CC(=O)c1cccc(CC[CH]O)c1 + [H],399.0
C-H,[CH2]C(=O)c1cccc(CCCO)c1 + [H],403.8
C-C,C[C]=O + OCCCc1c[c]ccc1,409.6
C-H,CC(=O)c1cccc(C[CH]CO)c1 + [H],420.5
C-C,CC(=O)c1c[c]ccc1 + [CH2]CCO,434.9
O-H,CC(=O)c1cccc(CCC[O])c1 + [H],439.2
C-H,CC(=O)c1[c]c(CCCO)ccc1 + [H],467.1
C-H,CC(=O)c1[c]ccc(CCCO)c1 + [H],468.8
C-H,CC(=O)c1c[c]cc(CCCO)c1 + [H],470.6
C-H,CC(=O)c1cc[c]c(CCCO)c1 + [H],470.7